**Heats of reaction, calculated (isolated molecules, 298.15 K, ±4 kJ/mol)**

| reaction | type | heat of reaction (kJ/mol) |
| --- | --- | --- |
| CN(C)c1ccc2cccc(CO)c2c1 ⇌ CN(C)c1ccc2cccc(C=O)c2c1 + hydrogen ([H][H]) | loss of hydrogen from the alcohol | 58 |
| CN(C)c1ccc2cccc(CO)c2c1 + nitric acid (O[N+](=O)[O-]) ⇌ CN(C)c1ccc2cc([N+](=O)[O-])cc(CO)c2c1 + water (O) | nitration of the aromatic ring with nitric acid | -134 |
| CN(C)c1ccc2cccc(CO)c2c1 + chlorine (ClCl) ⇌ CN(C)c1ccc2c(Cl)ccc(CO)c2c1 + hydrogen chloride (Cl) | chlorination of the aromatic ring | -123 |
| CN(C)c1ccc2cccc(CO)c2c1 + chlorine (ClCl) ⇌ CN(CCl)c1ccc2cccc(CO)c2c1 + hydrogen chloride (Cl) | chlorination of a saturated carbon | -139 |
| CN(C)c1ccc2cccc(Cl)c2c1 + nitric acid (O[N+](=O)[O-]) ⇌ CN(C)c1ccc2ccc([N+](=O)[O-])c(Cl)c2c1 + water (O) | nitration of the aromatic ring with nitric acid | -101 |
| CN(C)c1ccc2cccc(Cl)c2c1 + chlorine (ClCl) ⇌ CN(C)c1cc(Cl)c2cccc(Cl)c2c1 + hydrogen chloride (Cl) | chlorination of the aromatic ring | -122 |
| CN(C)c1ccc2cccc(Cl)c2c1 + chlorine (ClCl) ⇌ CN(CCl)c1ccc2cccc(Cl)c2c1 + hydrogen chloride (Cl) | chlorination of a saturated carbon | -139 |
| CN(C)c1ccc2cccc(Cl)c2c1 + nitric acid (O[N+](=O)[O-]) ⇌ CN(C)c1ccc2c([N+](=O)[O-])ccc(Cl)c2c1 + water (O) | nitration of the aromatic ring with nitric acid | -113 |
| CN(C)c1ccc2cccc(N(C)C)c2c1 + chlorine (ClCl) ⇌ CN(C)c1ccc2cccc(N(C)CCl)c2c1 + hydrogen chloride (Cl) | chlorination of a saturated carbon | -141 |
| CN(C)c1ccc2cccc(N(C)C)c2c1 + chlorine (ClCl) ⇌ CN(C)c1ccc2cccc(N(C)C)c2c1Cl + hydrogen chloride (Cl) | chlorination of the aromatic ring | -80 |
| CN(C)c1ccc2cccc(N(C)C)c2c1 + chlorine (ClCl) ⇌ CN(C)c1cccc2ccc(N(C)CCl)cc12 + hydrogen chloride (Cl) | chlorination of a saturated carbon | -141 |
| CN(C)c1ccc2cccc(N(C)C)c2c1 + nitric acid (O[N+](=O)[O-]) ⇌ CN(C)c1ccc2cc([N+](=O)[O-])cc(N(C)C)c2c1 + water (O) | nitration of the aromatic ring with nitric acid | -137 |
| CN(C)c1ccc2cccc(N)c2c1 + chlorine (ClCl) ⇌ CN(C)c1ccc2cccc(N)c2c1Cl + hydrogen chloride (Cl) | chlorination of the aromatic ring | -90 |
| CN(C)c1ccc2cccc(N)c2c1 + chlorine (ClCl) ⇌ CN(CCl)c1ccc2cccc(N)c2c1 + hydrogen chloride (Cl) | chlorination of a saturated carbon | -140 |
| CN(C)c1ccc2cccc(N)c2c1 + chlorine (ClCl) ⇌ CN(C)c1ccc2cc(Cl)cc(N)c2c1 + hydrogen chloride (Cl) | chlorination of the aromatic ring | -126 |
| CN(C)c1ccc2cccc(N)c2c1 + nitric acid (O[N+](=O)[O-]) ⇌ CN(C)c1ccc2cccc(N)c2c1[N+](=O)[O-] + water (O) | nitration of the aromatic ring with nitric acid | -93 |
| CN(C)c1ccc2cccc(O)c2c1 + nitric acid (O[N+](=O)[O-]) ⇌ CN(C)c1ccc2cccc(O)c2c1[N+](=O)[O-] + water (O) | nitration of the aromatic ring with nitric acid | -90 |
| CN(C)c1ccc2cccc(O)c2c1 + chlorine (ClCl) ⇌ CN(C)c1ccc2cccc(O)c2c1Cl + hydrogen chloride (Cl) | chlorination of the aromatic ring | -98 |
| CN(C)c1ccc2cccc(O)c2c1 + chlorine (ClCl) ⇌ CN(C)c1cc2c(O)cccc2cc1Cl + hydrogen chloride (Cl) | chlorination of the aromatic ring | -116 |
| CN(C)c1ccc2cccc(O)c2c1 + nitric acid (O[N+](=O)[O-]) ⇌ CN(C)c1ccc2ccc([N+](=O)[O-])c(O)c2c1 + water (O) | nitration of the aromatic ring with nitric acid | -152 |
| CN(C)c1ccc2cccc(S)c2c1 + chlorine (ClCl) ⇌ CN(C)c1ccc2cc(Cl)cc(S)c2c1 + hydrogen chloride (Cl) | chlorination of the aromatic ring | -122 |
| CN(C)c1ccc2cccc(S)c2c1 + chlorine (ClCl) ⇌ CN(CCl)c1ccc2cccc(S)c2c1 + hydrogen chloride (Cl) | chlorination of a saturated carbon | -139 |
| CN(C)c1ccc2cccc(S)c2c1 + nitric acid (O[N+](=O)[O-]) ⇌ CN(C)c1cc2c(S)cccc2cc1[N+](=O)[O-] + water (O) | nitration of the aromatic ring with nitric acid | -99 |
| CN(C)c1ccc2cccc(S)c2c1 + nitric acid (O[N+](=O)[O-]) ⇌ CN(C)c1ccc2c([N+](=O)[O-])ccc(S)c2c1 + water (O) | nitration of the aromatic ring with nitric acid | -113 |
| CN(C)c1ccc2ccccc2c1 + nitric acid (O[N+](=O)[O-]) ⇌ CN(C)c1ccc2ccc([N+](=O)[O-])cc2c1 + water (O) | nitration of the aromatic ring with nitric acid | -133 |
| CN(C)c1ccc2ccccc2c1 + chlorine (ClCl) ⇌ CN(C)c1ccc2c(Cl)cccc2c1 + hydrogen chloride (Cl) | chlorination of the aromatic ring | -125 |
| CN(C)c1ccc2ccccc2c1 + chlorine (ClCl) ⇌ CN(C)c1ccc2ccccc2c1Cl + hydrogen chloride (Cl) | chlorination of the aromatic ring | -112 |
| CN(C)c1ccc2ccccc2c1 + chlorine (ClCl) ⇌ CN(CCl)c1ccc2ccccc2c1 + hydrogen chloride (Cl) | chlorination of a saturated carbon | -140 |
| CN(C)c1cccc2ccc(C(=O)O)cc12 + methylamine (CN) ⇌ CNC(=O)c1ccc2cccc(N(C)C)c2c1 + water (O) | condensation of the acid with methylamine | -24 |
| CN(C)c1cccc2ccc(C(=O)O)cc12 + methane (C) ⇌ Cc1ccc2cccc(N(C)C)c2c1 + formic acid (O=CO) | exchange of groups with methane | 43 |
| CN(C)c1cccc2ccc(C(=O)O)cc12 + nitric acid (O[N+](=O)[O-]) ⇌ CN(C)c1cc([N+](=O)[O-])cc2ccc(C(=O)O)cc12 + water (O) | nitration of the aromatic ring with nitric acid | -128 |
| CN(C)c1cccc2ccc(C(=O)O)cc12 + chlorine (ClCl) ⇌ CN(C)c1c(Cl)ccc2ccc(C(=O)O)cc12 + hydrogen chloride (Cl) | chlorination of the aromatic ring | -108 |